Computed bond strengths (gas phase, 298.15 K, ±0.02 eV)

C=CCC(=O)Nc1cccc(S)c1:

| bond | radicals formed | bond dissociation enthalpy (eV) |
| --- | --- | --- |
| C-C | allyl radical ([CH2]C=C) + O=[C]Nc1cccc(S)c1 | 3.197 |
| S-H | C=CCC(=O)Nc1cccc([S])c1 + hydrogen atom ([H]) | 3.499 |
| C-N | C=CC[C]=O + [NH]c1cccc(S)c1 | 3.684 |
| C-H | C=C[CH]C(=O)Nc1cccc(S)c1 + hydrogen atom ([H]) | 3.704 |
| C-S | C=CCC(=O)Nc1c[c]ccc1 + sulfanyl radical ([SH]) | 3.817 |
| C-C | vinyl radical ([CH]=C) + [CH2]C(=O)Nc1cccc(S)c1 | 4.217 |
| N-H | C=CCC(=O)[N]c1cccc(S)c1 + hydrogen atom ([H]) | 4.240 |
| C-H | C=[C]CC(=O)Nc1cccc(S)c1 + hydrogen atom ([H]) | 4.694 |
| C-H | [CH]=CCC(=O)Nc1cccc(S)c1 + hydrogen atom ([H]) | 4.850 |
| C-N | C=CCC([NH])=O + Sc1c[c]ccc1 | 4.865 |
| C-H | C=CCC(=O)Nc1c[c]cc(S)c1 + hydrogen atom ([H]) | 4.894 |
| C-H | C=CCC(=O)Nc1[c]c(S)ccc1 + hydrogen atom ([H]) | 4.906 |
| C-H | C=CCC(=O)Nc1[c]ccc(S)c1 + hydrogen atom ([H]) | 4.936 |
| C-H | C=CCC(=O)Nc1cc[c]c(S)c1 + hydrogen atom ([H]) | 4.945 |

C=CCC(=O)Nc1cccc([N+](=O)[O-])c1:

| bond | radicals formed | bond dissociation enthalpy (eV) |
| --- | --- | --- |
| C-N | C=CCC(=O)Nc1c[c]ccc1 + O=[N+][O-] | 3.191 |
| C-C | allyl radical ([CH2]C=C) + O=[C]Nc1cccc([N+](=O)[O-])c1 | 3.228 |
| C-N | C=CC[C]=O + [NH]c1cccc([N+](=O)[O-])c1 | 3.731 |
| C-H | C=C[CH]C(=O)Nc1cccc([N+](=O)[O-])c1 + hydrogen atom ([H]) | 3.747 |
| C-C | vinyl radical ([CH]=C) + [CH2]C(=O)Nc1cccc([N+](=O)[O-])c1 | 4.223 |
| N-H | C=CCC(=O)[N]c1cccc([N+](=O)[O-])c1 + hydrogen atom ([H]) | 4.333 |
| C-H | C=[C]CC(=O)Nc1cccc([N+](=O)[O-])c1 + hydrogen atom ([H]) | 4.698 |
| C-H | [CH]=CCC(=O)Nc1cccc([N+](=O)[O-])c1 + hydrogen atom ([H]) | 4.857 |
| C-N | C=CCC([NH])=O + O=[N+]([O-])c1c[c]ccc1 | 4.889 |
| C-H | C=CCC(=O)Nc1c[c]cc([N+](=O)[O-])c1 + hydrogen atom ([H]) | 4.914 |
| C-H | C=CCC(=O)Nc1[c]ccc([N+](=O)[O-])c1 + hydrogen atom ([H]) | 4.933 |
| C-H | C=CCC(=O)Nc1[c]c([N+](=O)[O-])ccc1 + hydrogen atom ([H]) | 5.031 |
| C-H | C=CCC(=O)Nc1cc[c]c([N+](=O)[O-])c1 + hydrogen atom ([H]) | 5.040 |

C=CCC(=O)Nc1ccccc1:

| bond | radicals formed | bond dissociation enthalpy (eV) |
| --- | --- | --- |
| C-C | allyl radical ([CH2]C=C) + O=[C]Nc1ccccc1 | 3.180 |
| C-H | C=C[CH]C(=O)Nc1ccccc1 + hydrogen atom ([H]) | 3.570 |
| C-N | C=CC[C]=O + [NH]c1ccccc1 | 3.657 |
| C-C | vinyl radical ([CH]=C) + [CH2]C(=O)Nc1ccccc1 | 4.216 |
| N-H | C=CCC(=O)[N]c1ccccc1 + hydrogen atom ([H]) | 4.216 |
| C-H | C=[C]CC(=O)Nc1ccccc1 + hydrogen atom ([H]) | 4.691 |
| C-H | [CH]=CCC(=O)Nc1ccccc1 + hydrogen atom ([H]) | 4.830 |
| C-N | C=CCC([NH])=O + phenyl radical ([c]1ccccc1) | 4.844 |
| C-H | C=CCC(=O)Nc1c[c]ccc1 + hydrogen atom ([H]) | 4.880 |
| C-H | C=CCC(=O)Nc1[c]cccc1 + hydrogen atom ([H]) | 4.901 |
| C-H | C=CCC(=O)Nc1cc[c]cc1 + hydrogen atom ([H]) | 4.917 |

C=Cc1cccc(NC(=O)CBr)c1:

| bond | radicals formed | bond dissociation enthalpy (eV) |
| --- | --- | --- |
| C-Br | [CH2]C(=O)Nc1cccc(C=C)c1 + bromine atom ([Br]) | 2.868 |
| C-N | C=Cc1cccc([NH])c1 + O=[C]CBr | 3.670 |
| C-C | C=Cc1cccc(N[C]=O)c1 + [CH2]Br | 3.741 |
| C-H | C=Cc1cccc(NC(=O)[CH]Br)c1 + hydrogen atom ([H]) | 4.074 |
| N-H | C=Cc1cccc([N]C(=O)CBr)c1 + hydrogen atom ([H]) | 4.329 |
| C-H | C=[C]c1cccc(NC(=O)CBr)c1 + hydrogen atom ([H]) | 4.500 |
| C-H | [CH]=Cc1cccc(NC(=O)CBr)c1 + hydrogen atom ([H]) | 4.821 |
| C-N | C=Cc1c[c]ccc1 + [NH]C(=O)CBr | 4.885 |
| C-H | C=Cc1[c]c(NC(=O)CBr)ccc1 + hydrogen atom ([H]) | 4.885 |
| C-H | C=Cc1c[c]cc(NC(=O)CBr)c1 + hydrogen atom ([H]) | 4.902 |
| C-H | C=Cc1[c]ccc(NC(=O)CBr)c1 + hydrogen atom ([H]) | 4.908 |
| C-H | C=Cc1cc[c]c(NC(=O)CBr)c1 + hydrogen atom ([H]) | 4.929 |
| C-C | vinyl radical ([CH]=C) + O=C(CBr)Nc1c[c]ccc1 | 5.039 |

C=Cc1cccc(NC(=O)CC#N)c1:

| bond | radicals formed | bond dissociation enthalpy (eV) |
| --- | --- | --- |
| C-C | C=Cc1cccc(N[C]=O)c1 + [CH2]C#N | 3.456 |
| C-N | C=Cc1cccc([NH])c1 + N#CC[C]=O | 3.797 |
| C-H | C=Cc1cccc(NC(=O)[CH]C#N)c1 + hydrogen atom ([H]) | 3.951 |
| N-H | C=Cc1cccc([N]C(=O)CC#N)c1 + hydrogen atom ([H]) | 4.261 |
| C-H | C=[C]c1cccc(NC(=O)CC#N)c1 + hydrogen atom ([H]) | 4.499 |
| C-H | [CH]=Cc1cccc(NC(=O)CC#N)c1 + hydrogen atom ([H]) | 4.856 |
| C-H | C=Cc1[c]c(NC(=O)CC#N)ccc1 + hydrogen atom ([H]) | 4.886 |
| C-H | C=Cc1c[c]cc(NC(=O)CC#N)c1 + hydrogen atom ([H]) | 4.906 |
| C-H | C=Cc1[c]ccc(NC(=O)CC#N)c1 + hydrogen atom ([H]) | 4.909 |
| C-N | C=Cc1c[c]ccc1 + N#CCC([NH])=O | 4.921 |
| C-H | C=Cc1cc[c]c(NC(=O)CC#N)c1 + hydrogen atom ([H]) | 4.936 |
| C-C | [CH2]C(=O)Nc1cccc(C=C)c1 + [C]#N | 5.029 |
| C-C | vinyl radical ([CH]=C) + N#CCC(=O)Nc1c[c]ccc1 | 5.040 |

C=Cc1cccc(NC(=O)CC(=O)O)c1:

| bond | radicals formed | bond dissociation enthalpy (eV) |
| --- | --- | --- |
| C-C | C=Cc1cccc(N[C]=O)c1 + [CH2]C(=O)O | 3.650 |
| C-N | C=Cc1cccc([NH])c1 + O=[C]CC(=O)O | 3.790 |
| C-C | [CH2]C(=O)Nc1cccc(C=C)c1 + O=[C]O | 3.887 |
| C-H | C=Cc1cccc(NC(=O)[CH]C(=O)O)c1 + hydrogen atom ([H]) | 3.998 |
| N-H | C=Cc1cccc([N]C(=O)CC(=O)O)c1 + hydrogen atom ([H]) | 4.312 |
| C-H | C=[C]c1cccc(NC(=O)CC(=O)O)c1 + hydrogen atom ([H]) | 4.498 |
| C-O | C=Cc1cccc(NC(=O)C[C]=O)c1 + hydroxyl radical ([OH]) | 4.793 |
| C-H | [CH]=Cc1cccc(NC(=O)CC(=O)O)c1 + hydrogen atom ([H]) | 4.851 |
| O-H | C=Cc1cccc(NC(=O)CC([O])=O)c1 + hydrogen atom ([H]) | 4.854 |
| C-H | C=Cc1[c]c(NC(=O)CC(=O)O)ccc1 + hydrogen atom ([H]) | 4.879 |
| C-H | C=Cc1c[c]cc(NC(=O)CC(=O)O)c1 + hydrogen atom ([H]) | 4.895 |
| C-H | C=Cc1[c]ccc(NC(=O)CC(=O)O)c1 + hydrogen atom ([H]) | 4.904 |
| C-N | C=Cc1c[c]ccc1 + [NH]C(=O)CC(=O)O | 4.905 |
| C-H | C=Cc1cc[c]c(NC(=O)CC(=O)O)c1 + hydrogen atom ([H]) | 4.933 |
| C-C | vinyl radical ([CH]=C) + O=C(O)CC(=O)Nc1c[c]ccc1 | 5.033 |